**Heats of reaction, calculated (gas phase, 298.15 K, ±0.7 kcal/mol)**

reaction: type | reaction enthalpy (kcal/mol)
C#Cc1cccc(C(=O)OC)c1 + chlorine (ClCl) ⇌ C#Cc1ccc(Cl)c(C(=O)OC)c1 + hydrogen chloride (Cl): chlorination of the aromatic ring | -23.8
C#Cc1cccc(C(=O)OC)c1 + nitric acid (O[N+](=O)[O-]) ⇌ C#Cc1cccc(C(=O)OC)c1[N+](=O)[O-] + water (O): nitration of the aromatic ring with nitric acid | -20.9
C#Cc1cccc(C(=O)OC)c1 + hydrogen ([H][H]) ⇌ C=Cc1cccc(C(=O)OC)c1: hydrogenation of the C#C bond to C=C | -41.1
C#Cc1cccc(C(=O)OC)c1 + chlorine (ClCl) ⇌ C#Cc1cccc(C(=O)OCCl)c1 + hydrogen chloride (Cl): chlorination of a saturated carbon | -27.9
C#Cc1cccc(C(=O)OC)c1 + methane (C) ⇌ C#Cc1cccc(C)c1 + methyl formate (COC=O): exchange of groups with methane | 9.4
C#Cc1cccc(C(=O)OC)c1 + chlorine (ClCl) ⇌ C#Cc1cc(Cl)cc(C(=O)OC)c1 + hydrogen chloride (Cl): chlorination of the aromatic ring | -28.4
C#Cc1cccc(C(=O)OC)c1 + methane (C) ⇌ acetylene (C#C) + COC(=O)c1cccc(C)c1: exchange of groups with methane | 7.6
C#Cc1cccc(C(=O)OC)c1 + water (O) ⇌ C#Cc1cccc(C(=O)O)c1 + methanol (CO): hydrolysis of the C(=O)-O bond | 5.0